Isomers of C8H11F3O, calculated (isolated molecules, 298.15 K, from a machine-learned potential, ±0.01 eV)

isomer                           ΔH relative to the lowest isomer listed (eV)
CC(=O)C[C@@H]1CC[C@H]1C(F)(F)F   0.000
CC(=O)C[C@@H]1CC[C@@H]1C(F)(F)F  0.036